Calculated positions (nm), a relaxed molecule. Atoms in the order of the SMILES, hydrogens last

13
C4H4ClNO3
O 0.1987 0.0701 -0.1511
C 0.1407 0.0183 -0.0596
O 0.1809 -0.0941 0.0011
C 0.0125 0.0714 -0.0014
C -0.0330 0.0192 0.1367
O 0.0082 0.0253 0.2486
N -0.1471 -0.0341 0.0811
C -0.1188 0.0062 -0.0537
Cl -0.1003 -0.1280 -0.1694
H 0.2608 -0.1234 -0.0445
H 0.0122 0.1797 -0.0097
H -0.2245 -0.0850 0.1204
H -0.1904 0.0743 -0.0984

SMILES: O=C(O)[C@@H]1C(=O)N[C@@H]1Cl